## Enthalpies of homolysis, computed (isolated molecules, 298.15 K, ±0.5 kcal/mol)

### O=C(O)c1ncccc1S

| bond | radicals formed | enthalpy of homolysis (kcal/mol) |
| --- | --- | --- |
| C-O | O=[C]c1ncccc1S + hydroxyl radical ([OH]) | 113.8 |
| C-C | O=[C]O + Sc1[c]nccc1 | 103.3 |
| C-S | O=C(O)c1[c]cccn1 + sulfanyl radical ([SH]) | 91.4 |
| O-H | [O]C(=O)c1ncccc1S + hydrogen atom ([H]) | 113.6 |
| C-H | O=C(O)c1n[c]ccc1S + hydrogen atom ([H]) | 109.5 |
| C-H | O=C(O)c1nc[c]cc1S + hydrogen atom ([H]) | 114.0 |
| C-H | O=C(O)c1ncc[c]c1S + hydrogen atom ([H]) | 113.4 |
| S-H | O=C(O)c1ncccc1[S] + hydrogen atom ([H]) | 85.8 |

### CSc1cc(Cl)n[nH]1

| bond | radicals formed | enthalpy of homolysis (kcal/mol) |
| --- | --- | --- |
| C-S | methyl radical ([CH3]) + [S]c1cc(Cl)n[nH]1 | 63.0 |
| C-S | C[S] + Clc1c[c][nH]n1 | 92.2 |
| C-Cl | CSc1c[c]n[nH]1 + chlorine atom ([Cl]) | 98.5 |
| C-H | [CH2]Sc1cc(Cl)n[nH]1 + hydrogen atom ([H]) | 95.0 |
| C-H | CSc1[c]c(Cl)n[nH]1 + hydrogen atom ([H]) | 122.0 |
| N-H | CSC1=CC(Cl)=N[N]1 + hydrogen atom ([H]) | 95.6 |

### CS(=O)(=O)c1ccc(C=O)o1

| bond | radicals formed | enthalpy of homolysis (kcal/mol) |
| --- | --- | --- |
| C-S | methyl radical ([CH3]) + O=Cc1ccc([S](=O)=O)o1 | 73.7 |
| C-S | C[S](=O)=O + O=Cc1cc[c]o1 | 84.5 |
| C-C | CS(=O)(=O)c1cc[c]o1 + formyl radical ([CH]=O) | 105.0 |
| C-H | [CH2]S(=O)(=O)c1ccc(C=O)o1 + hydrogen atom ([H]) | 104.2 |
| C-H | CS(=O)(=O)c1[c]cc(C=O)o1 + hydrogen atom ([H]) | 121.9 |
| C-H | CS(=O)(=O)c1c[c]c(C=O)o1 + hydrogen atom ([H]) | 121.3 |
| C-H | CS(=O)(=O)c1ccc([C]=O)o1 + hydrogen atom ([H]) | 91.8 |

### C=CCCc1cccc(C(N)=O)c1

| bond | radicals formed | enthalpy of homolysis (kcal/mol) |
| --- | --- | --- |
| C-C | vinyl radical ([CH]=C) + [CH2]Cc1cccc(C(N)=O)c1 | 101.1 |
| C-C | allyl radical ([CH2]C=C) + [CH2]c1cccc(C(N)=O)c1 | 63.3 |
| C-C | [CH2]CC=C + NC(=O)c1c[c]ccc1 | 103.6 |
| C-C | C=CCCc1c[c]ccc1 + N[C]=O | 100.7 |
| C-N | C=CCCc1cccc([C]=O)c1 + amino radical ([NH2]) | 98.0 |
| C-H | [CH]=CCCc1cccc(C(N)=O)c1 + hydrogen atom ([H]) | 111.3 |
| C-H | C=[C]CCc1cccc(C(N)=O)c1 + hydrogen atom ([H]) | 107.8 |
| C-H | C=C[CH]Cc1cccc(C(N)=O)c1 + hydrogen atom ([H]) | 86.0 |
| C-H | C=CC[CH]c1cccc(C(N)=O)c1 + hydrogen atom ([H]) | 88.6 |
| C-H | C=CCCc1[c]ccc(C(N)=O)c1 + hydrogen atom ([H]) | 112.6 |
| C-H | C=CCCc1c[c]cc(C(N)=O)c1 + hydrogen atom ([H]) | 112.7 |
| C-H | C=CCCc1cc[c]c(C(N)=O)c1 + hydrogen atom ([H]) | 111.2 |
| N-H | C=CCCc1cccc(C([NH])=O)c1 + hydrogen atom ([H]) | 110.6 |
| C-H | C=CCCc1[c]c(C(N)=O)ccc1 + hydrogen atom ([H]) | 110.3 |

### SN1CCC(Cl)C1

| bond | radicals formed | enthalpy of homolysis (kcal/mol) |
| --- | --- | --- |
| N-S | sulfanyl radical ([SH]) + ClC1CC[N]C1 | 58.7 |
| C-Cl | SN1C[CH]CC1 + chlorine atom ([Cl]) | 82.3 |
| S-H | [S]N1CCC(Cl)C1 + hydrogen atom ([H]) | 68.5 |
| C-H | SN1[CH]CC(Cl)C1 + hydrogen atom ([H]) | 92.2 |
| C-H | SN1C[CH]C(Cl)C1 + hydrogen atom ([H]) | 97.3 |
| C-H | SN1CC[C](Cl)C1 + hydrogen atom ([H]) | 95.8 |
| C-H | SN1[CH]C(Cl)CC1 + hydrogen atom ([H]) | 90.7 |

### CN=CCC(C)C

| bond | radicals formed | enthalpy of homolysis (kcal/mol) |
| --- | --- | --- |
| C-N | methyl radical ([CH3]) + CC(C)CC=[N] | 73.9 |
| C-C | [CH]=NC + [CH2]C(C)C | 90.0 |
| C-C | [CH2]C=NC + isopropyl radical (C[CH]C) | 76.7 |
| C-C | C[CH]CC=NC + methyl radical ([CH3]) | 88.6 |
| C-H | [CH2]N=CCC(C)C + hydrogen atom ([H]) | 89.4 |
| C-H | CN=[C]CC(C)C + hydrogen atom ([H]) | 96.5 |
| C-H | CN=C[CH]C(C)C + hydrogen atom ([H]) | 87.8 |
| C-H | CN=CC[C](C)C + hydrogen atom ([H]) | 97.2 |
| C-H | [CH2]C(C)CC=NC + hydrogen atom ([H]) | 101.9 |